# Calculated deprotonation enthalpy by substituent (gas phase, 298.15 K, machine-learned potential, ±3 kJ/mol)

substituent,molecule,product,deprotonation enthalpy (kJ/mol)
nitro,CC(C)c1cccc(C(=O)NC[N+](=O)[O-])c1,CC(C)c1cccc(C(=O)N[CH-][N+](=O)[O-])c1,1432
formyl,CC(C)c1cccc(C(=O)NCC=O)c1,CC(C)c1cccc(C(=O)N[CH-]C=O)c1,1453
acetyl,CC(=O)CNC(=O)c1cccc(C(C)C)c1,CC(=O)[CH-]NC(=O)c1cccc(C(C)C)c1,1464
methoxycarbonyl,COC(=O)CNC(=O)c1cccc(C(C)C)c1,COC(=O)[CH-]NC(=O)c1cccc(C(C)C)c1,1493
carbamoyl,CC(C)c1cccc(C(=O)NCC(N)=O)c1,CC(C)c1cccc(C(=O)N[CH-]C(N)=O)c1,1504